Calculated vibrations (gas phase, harmonic):

**COP(OC)OCCC(=O)O, C5H11O5P**

Vibrational wavenumbers, cm⁻¹: 34, 39, 65, 87, 99, 116, 119, 126, 180, 238, 248, 260, 312, 390, 426, 479, 528, 554, 628, 670, 757, 774, 794, 827, 962, 1013, 1062, 1072, 1102, 1117, 1180, 1188, 1195, 1215, 1217, 1244, 1287, 1327, 1412, 1437, 1461, 1480, 1482, 1505, 1505, 1516, 1519, 1527, 1818, 3026, 3031, 3058, 3073, 3106, 3117, 3120, 3132, 3150, 3150, 3768
Zero-point energy: 456.5 kJ/mol
Entropy at 298.15 K (vibrations below 60 cm^-1 counted as 60): 490.8 J/(mol K)
Rotational constants (GHz): 1.882, 0.530, 0.451

**COP(OC)OCCCO, C5H13O4P**

Vibrational wavenumbers, cm⁻¹: 30, 59, 78, 95, 100, 114, 120, 150, 194, 247, 258, 284, 362, 398, 422, 476, 499, 541, 749, 762, 799, 864, 910, 950, 980, 1066, 1073, 1103, 1118, 1156, 1188, 1190, 1211, 1217, 1236, 1248, 1307, 1376, 1394, 1422, 1458, 1471, 1481, 1482, 1505, 1508, 1513, 1518, 1521, 1529, 2979, 3030, 3030, 3040, 3060, 3093, 3093, 3104, 3109, 3119, 3149, 3153, 3799
Zero-point energy: 505.4 kJ/mol
Entropy at 298.15 K (vibrations below 60 cm^-1 counted as 60): 479.0 J/(mol K)
Rotational constants (GHz): 1.873, 0.733, 0.600

**COP(OC)OCCN, C4H12NO3P**

Vibrational wavenumbers, cm⁻¹: 24, 48, 70, 86, 96, 115, 147, 174, 238, 252, 274, 314, 376, 419, 483, 538, 752, 779, 784, 876, 900, 930, 1028, 1070, 1087, 1118, 1148, 1182, 1188, 1205, 1214, 1219, 1288, 1392, 1396, 1416, 1473, 1481, 1489, 1506, 1506, 1514, 1516, 1518, 1668, 3005, 3027, 3050, 3056, 3075, 3100, 3101, 3140, 3143, 3158, 3499, 3584
Zero-point energy: 462.0 kJ/mol
Entropy at 298.15 K (vibrations below 60 cm^-1 counted as 60): 465.0 J/(mol K)
Rotational constants (GHz): 2.256, 0.799, 0.666

**COP(OC)OCCO, C4H11O4P**

Vibrational wavenumbers, cm⁻¹: 32, 65, 85, 92, 98, 128, 169, 202, 231, 276, 334, 377, 409, 497, 526, 564, 730, 780, 785, 902, 925, 1062, 1074, 1097, 1134, 1143, 1183, 1188, 1205, 1212, 1253, 1302, 1398, 1413, 1458, 1473, 1482, 1501, 1505, 1506, 1506, 1516, 1518, 3019, 3034, 3037, 3056, 3094, 3104, 3108, 3139, 3150, 3160, 3737
Zero-point energy: 430.5 kJ/mol
Entropy at 298.15 K (vibrations below 60 cm^-1 counted as 60): 451.8 J/(mol K)
Rotational constants (GHz): 1.953, 1.041, 0.803

**COP(OC)OCN, C3H10NO3P**

Vibrational wavenumbers, cm⁻¹: 35, 58, 89, 97, 101, 124, 168, 248, 255, 344, 360, 411, 431, 536, 744, 766, 788, 897, 936, 975, 1079, 1107, 1182, 1188, 1188, 1211, 1217, 1261, 1397, 1416, 1480, 1481, 1505, 1507, 1518, 1519, 1529, 1680, 3026, 3027, 3090, 3096, 3105, 3142, 3150, 3152, 3531, 3619
Zero-point energy: 387.4 kJ/mol
Entropy at 298.15 K (vibrations below 60 cm^-1 counted as 60): 437.9 J/(mol K)
Rotational constants (GHz): 2.203, 1.275, 0.929

**COP(OC)OCO, C3H9O4P**

Vibrational wavenumbers, cm⁻¹: 53, 71, 84, 91, 127, 143, 204, 242, 273, 354, 399, 493, 523, 581, 725, 787, 805, 1031, 1067, 1084, 1090, 1127, 1182, 1188, 1205, 1210, 1301, 1414, 1463, 1474, 1482, 1506, 1507, 1513, 1519, 1540, 3004, 3035, 3059, 3109, 3145, 3149, 3150, 3164, 3784
Zero-point energy: 355.6 kJ/mol
Entropy at 298.15 K (vibrations below 60 cm^-1 counted as 60): 427.2 J/(mol K)
Rotational constants (GHz): 2.111, 1.476, 1.120